## Computed conformers (gas phase, atoms numbered as in the SMILES, hydrogens last, ±0.1 kcal/mol)

### O=C(/C=C(\O)C1CC1)CO

| conformer | shape | relative energy (kcal/mol) |
| --- | --- | --- |
| 1 | O1-C2-C3-C4 0°; C3-C4-O5-H12 0°; C3-C4-C6-C7 -34°; O1-C2-C9-O10 0°; C2-C9-O10-H20 0°; hydrogen bond O5-H···O1 1.66 Å; hydrogen bond O10-H···O1 1.99 Å | 0.00 |
| 2 | O1-C2-C3-C4 0°; C3-C4-O5-H12 1°; C3-C4-C6-C7 35°; O1-C2-C9-O10 166°; C2-C9-O10-H20 -73°; hydrogen bond O5-H···O1 1.61 Å | 2.90 |
| 3 | O1-C2-C3-C4 0°; C3-C4-O5-H12 0°; C3-C4-C6-C7 -35°; O1-C2-C9-O10 177°; C2-C9-O10-H20 -180°; hydrogen bond O5-H···O1 1.61 Å | 3.02 |

### O=C(/C=C(/O)C1CC1)CS

| conformer | shape | relative energy (kcal/mol) |
| --- | --- | --- |
| 1 | O1-C2-C3-C4 1°; C3-C4-O5-H12 180°; C3-C4-C6-C7 -147°; O1-C2-C9-S10 0°; C2-C9-S10-H20 1° | 0.00 |
| 2 | O1-C2-C3-C4 1°; C3-C4-O5-H12 -180°; C3-C4-C6-C7 146°; O1-C2-C9-S10 104°; C2-C9-S10-H20 -59° | 0.10 |
| 3 | O1-C2-C3-C4 6°; C3-C4-O5-H12 -180°; C3-C4-C6-C7 -146°; O1-C2-C9-S10 -102°; C2-C9-S10-H20 -66° | 0.98 |
| 4 | O1-C2-C3-C4 -17°; C3-C4-O5-H12 177°; C3-C4-C6-C7 -64°; O1-C2-C9-S10 103°; C2-C9-S10-H20 66° | 1.66 |

### O=C(/C=C(\O)C1CC1)CS

| conformer | shape | relative energy (kcal/mol) |
| --- | --- | --- |
| 1 | O1-C2-C3-C4 1°; C3-C4-O5-H12 0°; C3-C4-C6-C7 -146°; O1-C2-C9-S10 0°; C2-C9-S10-H20 180°; hydrogen bond O5-H···O1 1.64 Å | 0.00 |
| 2 | O1-C2-C3-C4 0°; C3-C4-O5-H12 0°; C3-C4-C6-C7 30°; O1-C2-C9-S10 -94°; C2-C9-S10-H20 59°; hydrogen bond O5-H···O1 1.63 Å | 0.24 |
| 3 | O1-C2-C3-C4 -1°; C3-C4-O5-H12 0°; C3-C4-C6-C7 37°; O1-C2-C9-S10 88°; C2-C9-S10-H20 -58°; hydrogen bond O5-H···O1 1.62 Å | 0.25 |
| 4 | O1-C2-C3-C4 0°; C3-C4-O5-H12 0°; C3-C4-C6-C7 31°; O1-C2-C9-S10 -131°; C2-C9-S10-H20 -83°; hydrogen bond O5-H···O1 1.63 Å | 1.73 |
| 5 | O1-C2-C3-C4 1°; C3-C4-O5-H12 0°; C3-C4-C6-C7 33°; O1-C2-C9-S10 -138°; C2-C9-S10-H20 -175°; hydrogen bond O5-H···O1 1.62 Å | 1.88 |

### O=C(/C=C(\O)C1CC1)Cc1ccc(Cl)cc1

| conformer | shape | relative energy (kcal/mol) |
| --- | --- | --- |
| 1 | O1-C2-C3-C4 0°; C3-C4-O5-H18 0°; C3-C4-C6-C7 38°; O1-C2-C9-C10 -157°; C2-C9-C10-C11 -100°; hydrogen bond O5-H···O1 1.61 Å | 0.00 |
| 2 | O1-C2-C3-C4 0°; C3-C4-O5-H18 0°; C3-C4-C6-C7 -31°; O1-C2-C9-C10 106°; C2-C9-C10-C11 -66°; hydrogen bond O5-H···O1 1.63 Å | 0.04 |
| 3 | O1-C2-C3-C4 0°; C3-C4-O5-H18 0°; C3-C4-C6-C7 -31°; O1-C2-C9-C10 120°; C2-C9-C10-C11 -63°; hydrogen bond O5-H···O1 1.63 Å | 0.07 |
| 4 | O1-C2-C3-C4 0°; C3-C4-O5-H18 0°; C3-C4-C6-C7 37°; O1-C2-C9-C10 -82°; C2-C9-C10-C11 -112°; hydrogen bond O5-H···O1 1.61 Å | 0.20 |
| 5 | O1-C2-C3-C4 0°; C3-C4-O5-H18 0°; C3-C4-C6-C7 -37°; O1-C2-C9-C10 12°; C2-C9-C10-C11 90°; hydrogen bond O5-H···O1 1.63 Å | 1.24 |

### O=C(/C=C(/O)C1CC1)Cc1ccncc1

| conformer | shape | relative energy (kcal/mol) |
| --- | --- | --- |
| 1 | O1-C2-C3-C4 0°; C3-C4-O5-H17 179°; C3-C4-C6-C7 -146°; O1-C2-C9-C10 108°; C2-C9-C10-C11 -63° | 0.00 |
| 2 | O1-C2-C3-C4 0°; C3-C4-O5-H17 178°; C3-C4-C6-C7 -150°; O1-C2-C9-C10 -103°; C2-C9-C10-C11 -112° | 0.01 |
| 3 | O1-C2-C3-C4 -18°; C3-C4-O5-H17 177°; C3-C4-C6-C7 -134°; O1-C2-C9-C10 99°; C2-C9-C10-C11 109° | 0.75 |
| 4 | O1-C2-C3-C4 14°; C3-C4-O5-H17 -178°; C3-C4-C6-C7 68°; O1-C2-C9-C10 -102°; C2-C9-C10-C11 -117° | 0.76 |
| 5 | O1-C2-C3-C4 -8°; C3-C4-O5-H17 -176°; C3-C4-C6-C7 -150°; O1-C2-C9-C10 107°; C2-C9-C10-C11 -63° | 0.76 |

### O=C(/C=C(\O)C1CC1)Cc1ccncc1

| conformer | shape | relative energy (kcal/mol) |
| --- | --- | --- |
| 1 | O1-C2-C3-C4 0°; C3-C4-O5-H17 0°; C3-C4-C6-C7 37°; O1-C2-C9-C10 -155°; C2-C9-C10-C11 75°; hydrogen bond O5-H···O1 1.61 Å | 0.00 |
| 2 | O1-C2-C3-C4 -1°; C3-C4-O5-H17 0°; C3-C4-C6-C7 -30°; O1-C2-C9-C10 101°; C2-C9-C10-C11 -64°; hydrogen bond O5-H···O1 1.63 Å | 0.03 |
| 3 | O1-C2-C3-C4 0°; C3-C4-O5-H17 0°; C3-C4-C6-C7 35°; O1-C2-C9-C10 -95°; C2-C9-C10-C11 61°; hydrogen bond O5-H···O1 1.62 Å | 0.04 |
| 4 | O1-C2-C3-C4 0°; C3-C4-O5-H17 0°; C3-C4-C6-C7 35°; O1-C2-C9-C10 -142°; C2-C9-C10-C11 -103°; hydrogen bond O5-H···O1 1.62 Å | 0.05 |